# Conformers of CC(=O)C/C=C(\C)S(C)(=O)=O (computed, isolated molecules, atoms numbered as in the SMILES, hydrogens last, from a machine-learned potential, ±0.1 kcal/mol)

{"conformer": "1", "shape": "C1-C2-C4-C5 -164°; C2-C4-C5-C6 -74°; C5-C6-S8-C9 -109°", "energy_above_the_lowest_kcal_per_mol": 0.00}
{"conformer": "2", "shape": "C1-C2-C4-C5 67°; C2-C4-C5-C6 79°; C5-C6-S8-C9 -111°", "energy_above_the_lowest_kcal_per_mol": 0.43}
{"conformer": "3", "shape": "C1-C2-C4-C5 78°; C2-C4-C5-C6 82°; C5-C6-S8-C9 113°", "energy_above_the_lowest_kcal_per_mol": 0.44}